**Reaction energies, computed (gas phase, 298.15 K, ±0.5 kcal/mol)**

| reaction | reaction enthalpy (kcal/mol) | Gibbs energy of reaction (kcal/mol) | log10 K |
| --- | --- | --- | --- |
| CCOCSC + hydrogen peroxide (OO) ⇌ CCOCS(C)=O + water (O) | -49.6 | -47.9 | 35.1 |
| CCOCSC + chlorine (ClCl) ⇌ CCOCSCCl + hydrogen chloride (Cl) | -26.4 | -25.3 | 18.5 |
| CCOCSC + chlorine (ClCl) ⇌ CSCOC(C)Cl + hydrogen chloride (Cl) | -34.8 | -33.7 | 24.7 |
| CCOCSC + methane (C) ⇌ ethane (CC) + COCSC | 5.8 | 5.1 | -3.7 |